# Calculated electron affinities of radicals (gas phase, 298.15 K, ±0.02 eV)

radical,anion,electron affinity (eV)
CCN1CCC([S])CC1,CCN1CCC([S-])CC1,2.144
CN(C)C1CCN(C([NH])=O)CC1,CN(C)C1CCN(C([NH-])=O)CC1,2.675